Bond dissociation enthalpies (calculated, gas phase, 298.15 K, some bonds left out, from a machine-learned potential, ±2 kJ/mol)

**COC(=O)CC(=O)N=[N+]=[N-]**

| bond | radicals formed | bond dissociation enthalpy (kJ/mol) |
| --- | --- | --- |
| C-O | [CH3] (methyl radical) + [N-]=[N+]=NC(=O)CC([O])=O | 374 |
| C-O | C[O] (methoxy radical) + [N-]=[N+]=NC(=O)C[C]=O | 420 |
| C-C | CO[C]=O + [CH2]C(=O)N=[N+]=[N-] | 360 |
| C-C | [CH2]C(=O)OC + [N-]=[N+]=N[C]=O | 349 |
| C-N | COC(=O)C[C]=O + [N]=[N+]=[N-] | 327 |
| C-H | [CH2]OC(=O)CC(=O)N=[N+]=[N-] + [H] (hydrogen atom) | 419 |
| C-H | COC(=O)[CH]C(=O)N=[N+]=[N-] + [H] (hydrogen atom) | 401 |

**CSc1nc[nH]c1N(C)CCl**

| bond | radicals formed | bond dissociation enthalpy (kJ/mol) |
| --- | --- | --- |
| C-S | [CH3] (methyl radical) + CN(CCl)c1[nH]cnc1[S] | 263 |
| C-S | C[S] + CN(CCl)c1[c]nc[nH]1 | 387 |
| C-N | CSc1[c][nH]cn1 + C[N]CCl | 450 |
| C-N | CSc1nc[nH]c1[N]CCl + [CH3] (methyl radical) | 259 |
| C-N | C[N]c1[nH]cnc1SC + [CH2]Cl | 267 |
| C-Cl | [CH2]N(C)c1[nH]cnc1SC + [Cl] (chlorine atom) | 340 |
| C-H | [CH2]Sc1nc[nH]c1N(C)CCl + [H] (hydrogen atom) | 395 |
| C-H | CSc1n[c][nH]c1N(C)CCl + [H] (hydrogen atom) | 484 |
| N-H | CSC1=C(N(C)CCl)[N]C=N1 + [H] (hydrogen atom) | 321 |
| C-H | [CH2]N(CCl)c1[nH]cnc1SC + [H] (hydrogen atom) | 400 |
| C-H | CSc1nc[nH]c1N(C)[CH]Cl + [H] (hydrogen atom) | 409 |

**C=Cc1nc(C(C)=O)cs1**

| bond | radicals formed | bond dissociation enthalpy (kJ/mol) |
| --- | --- | --- |
| C-C | [CH]=C (vinyl radical) + CC(=O)c1cs[c]n1 | 491 |
| C-C | C=Cc1n[c]cs1 + C[C]=O (acetyl radical) | 423 |
| C-C | C=Cc1nc([C]=O)cs1 + [CH3] (methyl radical) | 369 |
| C-H | [CH]=Cc1nc(C(C)=O)cs1 + [H] (hydrogen atom) | 467 |
| C-H | C=[C]c1nc(C(C)=O)cs1 + [H] (hydrogen atom) | 439 |
| C-H | [CH2]C(=O)c1csc(C=C)n1 + [H] (hydrogen atom) | 400 |
| C-H | C=Cc1nc(C(C)=O)[c]s1 + [H] (hydrogen atom) | 502 |

**CC(=O)c1ccc(C)nn1**

| bond | radicals formed | bond dissociation enthalpy (kJ/mol) |
| --- | --- | --- |
| C-C | [CH3] (methyl radical) + Cc1ccc([C]=O)nn1 | 375 |
| C-C | C[C]=O (acetyl radical) + Cc1cc[c]nn1 | 400 |
| C-C | CC(=O)c1cc[c]nn1 + [CH3] (methyl radical) | 429 |
| C-H | [CH2]C(=O)c1ccc(C)nn1 + [H] (hydrogen atom) | 400 |
| C-H | CC(=O)c1[c]cc(C)nn1 + [H] (hydrogen atom) | 475 |
| C-H | CC(=O)c1c[c]c(C)nn1 + [H] (hydrogen atom) | 464 |
| C-H | [CH2]c1ccc(C(C)=O)nn1 + [H] (hydrogen atom) | 382 |

**COC(=O)CN(C)C(=O)CN**

| bond | radicals formed | bond dissociation enthalpy (kJ/mol) |
| --- | --- | --- |
| C-O | C[O] (methoxy radical) + CN(C[C]=O)C(=O)CN | 421 |
| C-C | CO[C]=O + [CH2]N(C)C(=O)CN | 357 |
| C-N | [CH2]C(=O)OC + C[N]C(=O)CN | 358 |
| C-N | COC(=O)C[N]C(=O)CN + [CH3] (methyl radical) | 373 |
| C-N | C[N]CC(=O)OC + NC[C]=O | 389 |
| C-C | COC(=O)CN(C)[C]=O + [CH2]N | 336 |
| C-N | [CH2]C(=O)N(C)CC(=O)OC + [NH2] (amino radical) | 349 |
| C-H | [CH2]OC(=O)CN(C)C(=O)CN + [H] (hydrogen atom) | 418 |
| C-H | COC(=O)[CH]N(C)C(=O)CN + [H] (hydrogen atom) | 373 |
| C-H | [CH2]N(CC(=O)OC)C(=O)CN + [H] (hydrogen atom) | 392 |
| C-H | COC(=O)CN(C)C(=O)[CH]N + [H] (hydrogen atom) | 340 |
| N-H | COC(=O)CN(C)C(=O)C[NH] + [H] (hydrogen atom) | 418 |

**Nc1ccc(C2CN2C(=O)O)cc1**

| bond | radicals formed | bond dissociation enthalpy (kJ/mol) |
| --- | --- | --- |
| C-N | [NH2] (amino radical) + O=C(O)N1CC1c1cc[c]cc1 | 437 |
| C-C | Nc1cc[c]cc1 + O=C(O)N1[CH]C1 | 470 |
| C-N | Nc1ccc(C2C[N]2)cc1 + O=[C]O | 373 |
| C-O | Nc1ccc(C2CN2[C]=O)cc1 + [OH] (hydroxyl radical) | 458 |
| N-H | [NH]c1ccc(C2CN2C(=O)O)cc1 + [H] (hydrogen atom) | 379 |
| C-H | Nc1[c]cc(C2CN2C(=O)O)cc1 + [H] (hydrogen atom) | 474 |
| C-H | Nc1c[c]c(C2CN2C(=O)O)cc1 + [H] (hydrogen atom) | 472 |
| C-H | Nc1ccc([C]2CN2C(=O)O)cc1 + [H] (hydrogen atom) | 410 |
| C-H | Nc1ccc(C2[CH]N2C(=O)O)cc1 + [H] (hydrogen atom) | 446 |
| O-H | Nc1ccc(C2CN2C([O])=O)cc1 + [H] (hydrogen atom) | 455 |

**COC(=N)COC(C)=O**

| bond | radicals formed | bond dissociation enthalpy (kJ/mol) |
| --- | --- | --- |
| C-O | [CH3] (methyl radical) + CC(=O)OCC(=N)[O] | 331 |
| C-O | C[O] (methoxy radical) + CC(=O)OC[C]=N | 414 |
| C-C | CO[C]=N + [CH2]OC(C)=O | 388 |
| C-O | [CH2]C(=N)OC + CC([O])=O | 341 |
| C-O | COC(=N)C[O] + C[C]=O (acetyl radical) | 414 |
| C-C | COC(=N)CO[C]=O + [CH3] (methyl radical) | 397 |
| C-H | [CH2]OC(=N)COC(C)=O + [H] (hydrogen atom) | 416 |
| N-H | COC(=[N])COC(C)=O + [H] (hydrogen atom) | 422 |
| C-H | COC(=N)[CH]OC(C)=O + [H] (hydrogen atom) | 384 |
| C-H | [CH2]C(=O)OCC(=N)OC + [H] (hydrogen atom) | 413 |

**CC(N)C(F)(F)F**

| bond | radicals formed | bond dissociation enthalpy (kJ/mol) |
| --- | --- | --- |
| C-C | [CH3] (methyl radical) + N[CH]C(F)(F)F | 354 |
| C-N | C[CH]C(F)(F)F + [NH2] (amino radical) | 369 |
| C-C | C[CH]N + F[C](F)F | 397 |
| C-F | CC(N)[C](F)F + [F] (fluorine atom) | 535 |
| C-H | [CH2]C(N)C(F)(F)F + [H] (hydrogen atom) | 431 |
| C-H | C[C](N)C(F)(F)F + [H] (hydrogen atom) | 386 |
| N-H | CC([NH])C(F)(F)F + [H] (hydrogen atom) | 433 |